Enthalpies of homolysis (computed, isolated molecules, 298.15 K, ±0.5 kcal/mol):

**NNc1nncs1**

bond: radicals formed; enthalpy of homolysis (kcal/mol)
- N-N: amino radical, [NH2] + [NH]c1nncs1; 55.2
- C-N: [NH]N + [c]1nncs1; 88.2
- N-H: [NH]Nc1nncs1 + hydrogen atom, [H]; 82.0
- N-H: N[N]c1nncs1 + hydrogen atom, [H]; 74.0
- C-H: NNc1nn[c]s1 + hydrogen atom, [H]; 113.1

**N#CCC=CCC=O**

- C-C: [C]#N + [CH2]C=CCC=O; 105.4
- C-C: [CH2]C#N + [CH]=CCC=O; 93.8
- C-C: [CH]=CCC#N + [CH2]C=O; 94.3
- C-C: [CH2]C=CCC#N + formyl radical, [CH]=O; 68.3
- C-H: N#C[CH]C=CCC=O + hydrogen atom, [H]; 81.5
- C-H: N#CC[C]=CCC=O + hydrogen atom, [H]; 110.1
- C-H: N#CCC=[C]CC=O + hydrogen atom, [H]; 108.7
- C-H: N#CCC=C[CH]C=O + hydrogen atom, [H]; 80.8
- C-H: N#CCC=CC[C]=O + hydrogen atom, [H]; 89.2

**O=C=CCc1ccccc1**

- C-C: [CH]=C=O + benzyl radical, [CH2]c1ccccc1; 79.5
- C-C: [CH2]C=C=O + phenyl radical, [c]1ccccc1; 90.9
- C-H: O=C=[C]Cc1ccccc1 + hydrogen atom, [H]; 101.5
- C-H: O=C=C[CH]c1ccccc1 + hydrogen atom, [H]; 79.6
- C-H: O=C=CCc1[c]cccc1 + hydrogen atom, [H]; 112.8
- C-H: O=C=CCc1c[c]ccc1 + hydrogen atom, [H]; 112.5
- C-H: O=C=CCc1cc[c]cc1 + hydrogen atom, [H]; 112.9

**C=CC(SC#N)c1ccc(F)cc1**

- C-C: vinyl radical, [CH]=C + N#CS[CH]c1ccc(F)cc1; 87.7
- C-S: C=C[CH]c1ccc(F)cc1 + N#C[S]; 49.2
- C-S: C=CC([S])c1ccc(F)cc1 + [C]#N; 102.3
- C-C: C=C[CH]SC#N + Fc1cc[c]cc1; 87.7
- C-F: C=CC(SC#N)c1cc[c]cc1 + fluorine atom, [F]; 126.5
- C-H: [CH]=CC(SC#N)c1ccc(F)cc1 + hydrogen atom, [H]; 112.3
- C-H: C=[C]C(SC#N)c1ccc(F)cc1 + hydrogen atom, [H]; 107.8
- C-H: C=C[C](SC#N)c1ccc(F)cc1 + hydrogen atom, [H]; 80.4
- C-H: C=CC(SC#N)c1[c]cc(F)cc1 + hydrogen atom, [H]; 113.5
- C-H: C=CC(SC#N)c1c[c]c(F)cc1 + hydrogen atom, [H]; 115.6

**CC(=O)COC(=O)C(O)C(N)=O**

- C-C: methyl radical, [CH3] + NC(=O)C(O)C(=O)OC[C]=O; 87.0
- C-C: acetyl radical, C[C]=O + [CH2]OC(=O)C(O)C(N)=O; 84.3
- C-O: [CH2]C(C)=O + NC(=O)C(O)C([O])=O; 85.3
- C-O: CC(=O)C[O] + NC(=O)C(O)[C]=O; 100.8
- C-C: CC(=O)CO[C]=O + NC(=O)[CH]O; 80.9
- C-O: CC(=O)COC(=O)[CH]C(N)=O + hydroxyl radical, [OH]; 89.1
- C-C: CC(=O)COC(=O)[CH]O + N[C]=O; 74.1
- C-N: CC(=O)COC(=O)C(O)[C]=O + amino radical, [NH2]; 104.5
- C-H: [CH2]C(=O)COC(=O)C(O)C(N)=O + hydrogen atom, [H]; 96.8
- C-H: CC(=O)[CH]OC(=O)C(O)C(N)=O + hydrogen atom, [H]; 94.4
- C-H: CC(=O)COC(=O)[C](O)C(N)=O + hydrogen atom, [H]; 79.3
- O-H: CC(=O)COC(=O)C([O])C(N)=O + hydrogen atom, [H]; 111.4
- N-H: CC(=O)COC(=O)C(O)C([NH])=O + hydrogen atom, [H]; 114.4

**CC(=O)CC(=O)CC(N)=O**

- C-C: methyl radical, [CH3] + NC(=O)CC(=O)C[C]=O; 86.0
- C-C: acetyl radical, C[C]=O + [CH2]C(=O)CC(N)=O; 76.7
- C-C: [CH2]C(C)=O + NC(=O)C[C]=O; 78.9
- C-C: CC(=O)C[C]=O + [CH2]C(N)=O; 82.1
- C-C: [CH2]C(=O)CC(C)=O + N[C]=O; 82.2
- C-N: CC(=O)CC(=O)C[C]=O + amino radical, [NH2]; 100.3
- C-H: [CH2]C(=O)CC(=O)CC(N)=O + hydrogen atom, [H]; 97.2
- C-H: CC(=O)[CH]C(=O)CC(N)=O + hydrogen atom, [H]; 92.1
- C-H: CC(=O)CC(=O)[CH]C(N)=O + hydrogen atom, [H]; 91.9
- N-H: CC(=O)CC(=O)CC([NH])=O + hydrogen atom, [H]; 113.2

**Brc1cc(Cc2ccccc2)[nH]n1**

- C-Br: bromine atom, [Br] + [c]1cc(Cc2ccccc2)[nH]n1; 84.9
- C-C: Brc1c[c][nH]n1 + benzyl radical, [CH2]c1ccccc1; 99.3
- C-C: [CH2]c1cc(Br)n[nH]1 + phenyl radical, [c]1ccccc1; 91.4
- C-H: Brc1[c]c(Cc2ccccc2)[nH]n1 + hydrogen atom, [H]; 121.7
- C-H: Brc1cc([CH]c2ccccc2)[nH]n1 + hydrogen atom, [H]; 82.6
- C-H: Brc1cc(Cc2[c]cccc2)[nH]n1 + hydrogen atom, [H]; 112.9
- C-H: Brc1cc(Cc2c[c]ccc2)[nH]n1 + hydrogen atom, [H]; 112.9
- C-H: Brc1cc(Cc2cc[c]cc2)[nH]n1 + hydrogen atom, [H]; 113.1
- N-H: BrC1=N[N]C(Cc2ccccc2)=C1 + hydrogen atom, [H]; 103.7

**CC1CCCC(C2CC2)O1**

- C-C: methyl radical, [CH3] + [CH]1CCCC(C2CC2)O1; 88.6
- C-C: CC1CCC[CH]O1 + [CH]1CC1; 97.1
- C-H: [CH2]C1CCCC(C2CC2)O1 + hydrogen atom, [H]; 102.8
- C-H: C[C]1CCCC(C2CC2)O1 + hydrogen atom, [H]; 94.9
- C-H: CC1[CH]CCC(C2CC2)O1 + hydrogen atom, [H]; 100.6
- C-H: CC1C[CH]CC(C2CC2)O1 + hydrogen atom, [H]; 98.9
- C-H: CC1CC[CH]C(C2CC2)O1 + hydrogen atom, [H]; 100.6
- C-H: CC1CCC[C](C2CC2)O1 + hydrogen atom, [H]; 93.4
- C-H: CC1CCCC([C]2CC2)O1 + hydrogen atom, [H]; 107.6
- C-H: CC1CCCC(C2[CH]C2)O1 + hydrogen atom, [H]; 108.8